Calculated conformers (gas phase, atoms numbered as in the SMILES, hydrogens last, ±0.4 kJ/mol):

O=S(=O)(N[C@@H]1COCN[C@H]1Br)/C(=N/O)c1nnno1:

conformer,shape,energy above the lowest (kJ/mol)
1,O1-S2-N4-C5 -165°; S2-N4-C5-C6 74°; O1-S2-C12-N13 135°; C12-N13-O14-H28 -178°; S2-C12-C15-N16 151°; N4 on C5 equatorial; Br11 on C10 equatorial,0.0
2,O1-S2-N4-C5 47°; S2-N4-C5-C6 -74°; O1-S2-C12-N13 -139°; C12-N13-O14-H28 179°; S2-C12-C15-N16 65°; N4 on C5 equatorial; Br11 on C10 equatorial,2.7
3,O1-S2-N4-C5 -141°; S2-N4-C5-C6 -133°; O1-S2-C12-N13 -11°; C12-N13-O14-H28 -179°; S2-C12-C15-N16 62°; N4 on C5 equatorial; Br11 on C10 equatorial,3.9
4,O1-S2-N4-C5 47°; S2-N4-C5-C6 -76°; O1-S2-C12-N13 -142°; C12-N13-O14-H28 -179°; S2-C12-C15-N16 70°; N4 on C5 equatorial; Br11 on C10 equatorial,15.3
5,O1-S2-N4-C5 -148°; S2-N4-C5-C6 -68°; O1-S2-C12-N13 143°; C12-N13-O14-H28 179°; S2-C12-C15-N16 126°; N4 on C5 equatorial; Br11 on C10 equatorial,18.6

O=S(=O)(N[C@@H]1COCN[C@H]1Br)/C(=N\O)c1nnno1:

conformer,shape,energy above the lowest (kJ/mol)
1,O1-S2-N4-C5 164°; S2-N4-C5-C6 179°; O1-S2-C12-N13 -121°; C12-N13-O14-H28 -1°; S2-C12-C15-N16 7°; N4 on C5 axial; Br11 on C10 axial; hydrogen bond O14-H···O3 1.73 Å,0.0
2,O1-S2-N4-C5 -180°; S2-N4-C5-C6 26°; O1-S2-C12-N13 120°; C12-N13-O14-H28 5°; S2-C12-C15-N16 -8°; N4 on C5 axial; Br11 on C10 axial; hydrogen bond O14-H···O3 1.75 Å,5.4
3,O1-S2-N4-C5 -179°; S2-N4-C5-C6 97°; O1-S2-C12-N13 -119°; C12-N13-O14-H28 -2°; S2-C12-C15-N16 7°; N4 on C5 axial; Br11 on C10 axial; hydrogen bond O14-H···O3 1.73 Å,6.9
4,O1-S2-N4-C5 26°; S2-N4-C5-C6 -170°; O1-S2-C12-N13 -168°; C12-N13-O14-H28 180°; S2-C12-C15-N16 104°; N4 on C5 axial; Br11 on C10 axial,17.3
5,O1-S2-N4-C5 -44°; S2-N4-C5-C6 15°; O1-S2-C12-N13 -21°; C12-N13-O14-H28 -180°; S2-C12-C15-N16 5°; N4 on C5 axial; Br11 on C10 axial,23.2

O=S(=O)(N[C@@H]1COCS[C@@H]2CSCC[C@@H]12)[C@@H]1CCCCCCN1:

conformer,shape,energy above the lowest (kJ/mol)
1,O1-S2-N4-C5 20°; S2-N4-C5-C6 -108°; O1-S2-C16-C17 75°; S9 on C10 equatorial; C5 on C15 equatorial,0.0
2,O1-S2-N4-C5 -91°; S2-N4-C5-C6 -161°; O1-S2-C16-C17 71°; S9 on C10 equatorial; C5 on C15 equatorial,4.7
3,O1-S2-N4-C5 1°; S2-N4-C5-C6 -78°; O1-S2-C16-C17 -35°; S9 on C10 equatorial; C5 on C15 equatorial,16.4
4,O1-S2-N4-C5 152°; S2-N4-C5-C6 -96°; O1-S2-C16-C17 43°; S9 on C10 equatorial; C5 on C15 equatorial,19.6
5,O1-S2-N4-C5 167°; S2-N4-C5-C6 -108°; O1-S2-C16-C17 -61°; S9 on C10 equatorial; C5 on C15 equatorial,25.7

O=S(=O)(N[C@@H]1COCS[C@@H]2CSCC[C@@H]12)[C@H]1CCCCCCN1:

conformer,shape,energy above the lowest (kJ/mol)
1,O1-S2-N4-C5 146°; S2-N4-C5-C6 -124°; O1-S2-C16-C17 52°; S9 on C10 equatorial; C5 on C15 equatorial; hydrogen bond N23-H···O3 2.26 Å,0.0
2,O1-S2-N4-C5 -40°; S2-N4-C5-C6 -114°; O1-S2-C16-C17 -177°; S9 on C10 equatorial; C5 on C15 equatorial; hydrogen bond N23-H···O1 2.29 Å,11.0
3,O1-S2-N4-C5 -30°; S2-N4-C5-C6 -80°; O1-S2-C16-C17 -176°; S9 on C10 equatorial; C5 on C15 equatorial; hydrogen bond N23-H···O1 2.29 Å,11.2
4,O1-S2-N4-C5 -40°; S2-N4-C5-C6 -108°; O1-S2-C16-C17 -82°; S9 on C10 equatorial; C5 on C15 equatorial,12.4
5,O1-S2-N4-C5 38°; S2-N4-C5-C6 -116°; O1-S2-C16-C17 48°; S9 on C10 equatorial; C5 on C15 equatorial,17.3

O=S(=O)(N[C@@H]1COCS[C@@H]2CSCC[C@H]12)[C@@H]1CCCCCCN1:

conformer,shape,energy above the lowest (kJ/mol)
1,O1-S2-N4-C5 -37°; S2-N4-C5-C6 -99°; O1-S2-C16-C17 166°; S9 on C10 equatorial; C5 on C15 axial; hydrogen bond N23-H···O1 2.17 Å,0.0
2,O1-S2-N4-C5 -39°; S2-N4-C5-C6 -100°; O1-S2-C16-C17 167°; S9 on C10 equatorial; C5 on C15 axial; hydrogen bond N23-H···O1 2.18 Å,0.1
3,O1-S2-N4-C5 153°; S2-N4-C5-C6 -74°; O1-S2-C16-C17 -54°; S9 on C10 equatorial; C5 on C15 axial,6.4
4,O1-S2-N4-C5 -148°; S2-N4-C5-C6 -151°; O1-S2-C16-C17 70°; S9 on C10 axial; C5 on C15 equatorial,8.5
5,O1-S2-N4-C5 -149°; S2-N4-C5-C6 -151°; O1-S2-C16-C17 69°; S9 on C10 axial; C5 on C15 equatorial,13.5

O=S(=O)(N[C@@H]1CS[C@@H]2CSCO[C@@H]2c2conc21)[C@H]1CCCCO1:

conformer,shape,energy above the lowest (kJ/mol)
1,O1-S2-N4-C5 162°; S2-N4-C5-C6 -145°; O1-S2-C19-C20 -67°,0.0
2,O1-S2-N4-C5 -179°; S2-N4-C5-C6 56°; O1-S2-C19-C20 -46°; S7 on C8 axial; C14 on C13 equatorial; S2 on C19 equatorial,1.8
3,O1-S2-N4-C5 43°; S2-N4-C5-C6 -91°; O1-S2-C19-C20 68°,3.3
4,O1-S2-N4-C5 6°; S2-N4-C5-C6 68°; O1-S2-C19-C20 -178°; S7 on C8 axial; C14 on C13 equatorial; S2 on C19 equatorial,4.7
5,O1-S2-N4-C5 34°; S2-N4-C5-C6 -102°; O1-S2-C19-C20 68°,6.7